Calculated reaction enthalpies from bond strengths (isolated molecules, 298.15 K, bond dissociation enthalpies in kcal/mol, ±0.4 kcal/mol)

CSC1CCN1 + [H][H] (hydrogen) → C1CNC1 + CS (methanethiol): ΔH -4.8 kcal/mol
  broken: C-S in CSC1CCN1 72.1, H-H in [H][H] (hydrogen) 104.1
  formed: C-H in C1CNC1 94.9, S-H in CS (methanethiol) 86.1